Dissociation curves (computed, gas phase, molecules kept rigid in the shapes that they have in contact, zero with the same shapes far apart, machine-learned potential, ±0.1 kcal/mol)

hydrogen bromide, Br and hydrogen, [H][H], Br···H:

{"distance_angstrom": 3.41, "interaction_energy_kcal_per_mol": -0.1}
{"distance_angstrom": 3.61, "interaction_energy_kcal_per_mol": -0.4}
{"distance_angstrom": 3.81, "interaction_energy_kcal_per_mol": -0.5}
{"distance_angstrom": 4.01, "interaction_energy_kcal_per_mol": -0.5}
{"distance_angstrom": 4.21, "interaction_energy_kcal_per_mol": -0.4}
{"distance_angstrom": 4.51, "interaction_energy_kcal_per_mol": -0.3}
{"distance_angstrom": 4.81, "interaction_energy_kcal_per_mol": -0.2}
{"distance_angstrom": 5.31, "interaction_energy_kcal_per_mol": -0.1}
{"distance_angstrom": 5.81, "interaction_energy_kcal_per_mol": -0.1}
{"distance_angstrom": 6.81, "interaction_energy_kcal_per_mol": 0.0}
{"distance_angstrom": 7.81, "interaction_energy_kcal_per_mol": 0.0}
{"distance_angstrom": 9.81, "interaction_energy_kcal_per_mol": 0.0}

hydrogen chloride, Cl and hydrazine, NN, H···N:

{"distance_angstrom": 1.30, "interaction_energy_kcal_per_mol": -3.1}
{"distance_angstrom": 1.50, "interaction_energy_kcal_per_mol": -9.0}
{"distance_angstrom": 1.70, "interaction_energy_kcal_per_mol": -10.2}
{"distance_angstrom": 1.90, "interaction_energy_kcal_per_mol": -9.6}
{"distance_angstrom": 2.10, "interaction_energy_kcal_per_mol": -8.2}
{"distance_angstrom": 2.40, "interaction_energy_kcal_per_mol": -6.1}
{"distance_angstrom": 2.70, "interaction_energy_kcal_per_mol": -4.4}
{"distance_angstrom": 3.20, "interaction_energy_kcal_per_mol": -2.5}
{"distance_angstrom": 3.70, "interaction_energy_kcal_per_mol": -1.5}
{"distance_angstrom": 4.70, "interaction_energy_kcal_per_mol": -0.6}
{"distance_angstrom": 5.70, "interaction_energy_kcal_per_mol": -0.3}
{"distance_angstrom": 7.70, "interaction_energy_kcal_per_mol": -0.1}

guanidinium, NC(N)=[NH2+] and nitromethane, C[N+](=O)[O-], H···O:

{"distance_angstrom": 1.54, "interaction_energy_kcal_per_mol": -11.4}
{"distance_angstrom": 1.74, "interaction_energy_kcal_per_mol": -18.9}
{"distance_angstrom": 1.94, "interaction_energy_kcal_per_mol": -20.5}
{"distance_angstrom": 2.14, "interaction_energy_kcal_per_mol": -19.6}
{"distance_angstrom": 2.34, "interaction_energy_kcal_per_mol": -17.9}
{"distance_angstrom": 2.64, "interaction_energy_kcal_per_mol": -15.0}
{"distance_angstrom": 2.94, "interaction_energy_kcal_per_mol": -12.5}
{"distance_angstrom": 3.44, "interaction_energy_kcal_per_mol": -9.5}
{"distance_angstrom": 3.94, "interaction_energy_kcal_per_mol": -7.5}
{"distance_angstrom": 4.94, "interaction_energy_kcal_per_mol": -5.1}
{"distance_angstrom": 5.94, "interaction_energy_kcal_per_mol": -3.7}
{"distance_angstrom": 7.94, "interaction_energy_kcal_per_mol": -2.2}

O=C1C[C@@H]([SiH3])N1 and methanol, CO, O···H:

{"distance_angstrom": 1.52, "interaction_energy_kcal_per_mol": -4.5}
{"distance_angstrom": 1.72, "interaction_energy_kcal_per_mol": -9.3}
{"distance_angstrom": 1.92, "interaction_energy_kcal_per_mol": -10.4}
{"distance_angstrom": 2.12, "interaction_energy_kcal_per_mol": -9.8}
{"distance_angstrom": 2.32, "interaction_energy_kcal_per_mol": -8.6}
{"distance_angstrom": 2.62, "interaction_energy_kcal_per_mol": -6.6}
{"distance_angstrom": 2.92, "interaction_energy_kcal_per_mol": -4.9}
{"distance_angstrom": 3.42, "interaction_energy_kcal_per_mol": -3.0}
{"distance_angstrom": 3.92, "interaction_energy_kcal_per_mol": -1.9}
{"distance_angstrom": 4.92, "interaction_energy_kcal_per_mol": -0.8}
{"distance_angstrom": 5.92, "interaction_energy_kcal_per_mol": -0.4}
{"distance_angstrom": 7.92, "interaction_energy_kcal_per_mol": -0.2}

C1COC1 and acetaldehyde, CC=O, O···C:

{"distance_angstrom": 2.38, "interaction_energy_kcal_per_mol": -2.8}
{"distance_angstrom": 2.58, "interaction_energy_kcal_per_mol": -5.3}
{"distance_angstrom": 2.78, "interaction_energy_kcal_per_mol": -5.9}
{"distance_angstrom": 2.98, "interaction_energy_kcal_per_mol": -5.5}
{"distance_angstrom": 3.18, "interaction_energy_kcal_per_mol": -4.9}
{"distance_angstrom": 3.48, "interaction_energy_kcal_per_mol": -3.8}
{"distance_angstrom": 3.78, "interaction_energy_kcal_per_mol": -2.9}
{"distance_angstrom": 4.28, "interaction_energy_kcal_per_mol": -1.8}
{"distance_angstrom": 4.78, "interaction_energy_kcal_per_mol": -1.2}
{"distance_angstrom": 5.78, "interaction_energy_kcal_per_mol": -0.6}
{"distance_angstrom": 6.78, "interaction_energy_kcal_per_mol": -0.3}
{"distance_angstrom": 8.78, "interaction_energy_kcal_per_mol": -0.1}

OCCCCS and hydrogen bromide, Br, O···Br:

{"distance_angstrom": 2.86, "interaction_energy_kcal_per_mol": -2.7}
{"distance_angstrom": 3.06, "interaction_energy_kcal_per_mol": -5.9}
{"distance_angstrom": 3.26, "interaction_energy_kcal_per_mol": -6.6}
{"distance_angstrom": 3.46, "interaction_energy_kcal_per_mol": -6.2}
{"distance_angstrom": 3.66, "interaction_energy_kcal_per_mol": -5.4}
{"distance_angstrom": 3.96, "interaction_energy_kcal_per_mol": -4.1}
{"distance_angstrom": 4.26, "interaction_energy_kcal_per_mol": -3.1}
{"distance_angstrom": 4.76, "interaction_energy_kcal_per_mol": -1.8}
{"distance_angstrom": 5.26, "interaction_energy_kcal_per_mol": -1.1}
{"distance_angstrom": 6.26, "interaction_energy_kcal_per_mol": -0.5}
{"distance_angstrom": 7.26, "interaction_energy_kcal_per_mol": -0.2}
{"distance_angstrom": 9.26, "interaction_energy_kcal_per_mol": -0.1}